Computed electron affinities of radicals (gas phase, 298.15 K, machine-learned potential, ±3 kJ/mol)

| radical | anion | electron affinity (kJ/mol) |
| --- | --- | --- |
| [CH2]C(=O)c1[nH]ncc1NNC(C(O)F)[N+](=O)[O-] | [CH2-]C(=O)c1[nH]ncc1NNC(C(O)F)[N+](=O)[O-] | 286 |
| CC(=O)C1=C(NNC(C(O)F)[N+](=O)[O-])C=N[N]1 | CC(=O)c1[n-]ncc1NNC(C(O)F)[N+](=O)[O-] | 326 |
| CC(=O)c1[nH]ncc1[N]NC(C(O)F)[N+](=O)[O-] | CC(=O)c1[nH]ncc1[N-]NC(C(O)F)[N+](=O)[O-] | 242 |
| CC(=O)c1[nH]ncc1N[N]C(C(O)F)[N+](=O)[O-] | CC(=O)c1[nH]ncc1N[N-]C(C(O)F)[N+](=O)[O-] | 239 |
| CC(=O)c1[nH]ncc1NNC(C([O])F)[N+](=O)[O-] | CC(=O)c1[nH]ncc1NNC(C([O-])F)[N+](=O)[O-] | 373 |
| [CH2]C(=O)c1[nH]nnc1C | [CH2-]C(=O)c1[nH]nnc1C | 254 |
| CC(=O)C1=C(C)N=N[N]1 | CC(=O)c1[n-]nnc1C | 370 |
| [CH2]C(=O)c1c(Br)cnc2cc3cncnc3cc12 | [CH2-]C(=O)c1c(Br)cnc2cc3cncnc3cc12 | 263 |
| [CH2]C(=O)c1c(C)cc(NN)c2[nH]nnc12 | [CH2-]C(=O)c1c(C)cc(NN)c2[nH]nnc12 | 194 |
| CC(=O)c1c(C)cc([N]N)c2[nH]nnc12 | CC(=O)c1c(C)cc([N-]N)c2[nH]nnc12 | 224 |
| CC(=O)c1c(C)cc(N[NH])c2[nH]nnc12 | CC(=O)c1c(C)cc(N[NH-])c2[nH]nnc12 | 171 |
| CC(=O)c1c(C)cc(NN)c2c1N=N[N]2 | CC(=O)c1c(C)cc(NN)c2[n-]nnc12 | 326 |
| [CH2]C(=O)c1c(C=O)ccc(C=NO)c1[Si](C)(C)C | [CH2-]C(=O)c1c(C=O)ccc(C=NO)c1[Si](C)(C)C | 263 |
| CC(=O)c1c(C=O)ccc(C=N[O])c1[Si](C)(C)C | CC(=O)c1c(C=O)ccc(C=N[O-])c1[Si](C)(C)C | 253 |
| [CH2]C(=O)c1c(C=O)ccc(N)c1C=NO | [CH2-]C(=O)c1c(C=O)ccc(N)c1C=NO | 251 |
| CC(=O)c1c(C=O)ccc([NH])c1C=NO | CC(=O)c1c(C=O)ccc([NH-])c1C=NO | 286 |
| CC(=O)c1c(C=O)ccc(N)c1C=N[O] | CC(=O)c1c(C=O)ccc(N)c1C=N[O-] | 254 |